## Electron affinities of radicals, computed (isolated molecules, 298.15 K, from a machine-learned potential, ±0.03 eV)

radical	anion	electron affinity (eV)
C=CCC=Cc1cccc(C([NH])=O)c1	C=CCC=Cc1cccc(C([NH-])=O)c1	3.105
[C]#Cc1cccc(C=CCc2ccccc2)c1	[C-]#Cc1cccc(C=CCc2ccccc2)c1	3.235